Enthalpies of isomers, calculated (gas phase, 298.15 K, ±0.2 kcal/mol)

**C14H17F**

isomer	enthalpy above the lowest of these (kcal/mol)
Fc1ccc([C@H]2CC[C@@H]2C2CCC2)cc1	0.0
Fc1ccc([C@H]2CC[C@H]2C2CCC2)cc1	0.9

**C5H12N2O**

isomer	enthalpy above the lowest of these (kcal/mol)
CN(C)[C@H]1C[N@@]1CO	0.0
CN(C)[C@H]1C[N@]1CO	0.6